Computed proton affinities (gas phase, 298.15 K, ±0.02 eV)

CN(C)CC(C)(C)Br

| ion formed | atom | proton affinity (eV) |
| --- | --- | --- |
| C[NH+](C)CC(C)(C)Br | N | 9.954 |

CN(C)CC(C)(C)C

| ion formed | atom | proton affinity (eV) |
| --- | --- | --- |
| C[NH+](C)CC(C)(C)C | N | 10.058 |

CN(C)CC(C)(C)CO

| ion formed | atom | proton affinity (eV) |
| --- | --- | --- |
| C[NH+](C)CC(C)(C)CO | N | 10.300 |

CN(C)CC(C)(C)N

| ion formed | atom | proton affinity (eV) |
| --- | --- | --- |
| C[NH+](C)CC(C)(C)N | N | 10.335 |
| CN(C)CC(C)(C)[NH3+] | N | 10.050 |

COC(=O)C(C)(C)C

| ion formed | atom | proton affinity (eV) |
| --- | --- | --- |
| COC(=[OH+])C(C)(C)C | O | 8.758 |

COC(=O)C(C)(C)CN

| ion formed | atom | proton affinity (eV) |
| --- | --- | --- |
| COC(=O)C(C)(C)C[NH3+] | N | 9.906 |